# Bond dissociation enthalpies (computed, isolated molecules, 298.15 K, from a machine-learned potential, ±0.5 kcal/mol)

## COC1CCN(C)C1

bond: radicals formed, bond dissociation enthalpy (kcal/mol)
- C-H: COC1[CH]CN(C)C1 + [H], 99.2
- C-H: [CH2]OC1CCN(C)C1 + [H], 95.8
- C-H: CO[C]1CCN(C)C1 + [H], 95.2
- C-H: [CH2]N1CCC(OC)C1 + [H], 92.6
- C-H: COC1C[CH]N(C)C1 + [H], 91.4
- C-H: COC1[CH]N(C)CC1 + [H], 89.3
- C-O: C[O] + CN1C[CH]CC1, 84.8
- C-O: [CH3] + CN1CCC([O])C1, 82.4
- C-N: COC1CC[N]C1 + [CH3], 78.3

## COC1CCN(CO)C1

- O-H: COC1CCN(C[O])C1 + [H], 105.2
- C-H: COC1[CH]CN(CO)C1 + [H], 99.1
- C-H: [CH2]OC1CCN(CO)C1 + [H], 96.0
- C-H: CO[C]1CCN(CO)C1 + [H], 95.3
- C-H: COC1CCN([CH]O)C1 + [H], 93.9
- C-H: COC1C[CH]N(CO)C1 + [H], 91.8
- C-O: [CH2]N1CCC(OC)C1 + [OH], 90.1
- C-H: COC1[CH]N(CO)CC1 + [H], 88.7
- C-O: C[O] + OCN1C[CH]CC1, 84.7
- C-N: COC1CC[N]C1 + [CH2]O, 79.9
- C-O: [CH3] + [O]C1CCN(CO)C1, 78.9